Computed positions (Å), a relaxed molecule. Atoms in the order of the SMILES, hydrogens last

Positions:
C1 0.69 -2.02 2.89
C2 0.40 -2.41 1.79
C3 0.05 -2.91 0.46
O4 -1.20 -2.44 -0.01
C5 -1.25 -1.12 -0.37
C6 -0.26 -0.23 -0.29
N7 -0.43 1.10 -0.71
C8 0.59 2.00 -0.69
C9 0.24 3.38 -1.19
O10 1.71 1.70 -0.32
H11 0.95 -1.67 3.86
H12 0.84 -2.65 -0.25
H13 -0.04 -3.99 0.48
H14 -2.23 -0.87 -0.75
H15 0.72 -0.43 0.10
H16 -1.34 1.40 -1.03
H17 -0.83 3.57 -1.21
H18 0.63 3.49 -2.20
H19 0.73 4.11 -0.56

Bonds of each atom but hydrogen, with their lengths:
C1: C2 1.20, H11 1.06
C2: C1 1.20, C3 1.46
C3: C2 1.46, O4 1.42, H12 1.09, H13 1.08
O4: C3 1.42, C5 1.37
C5: O4 1.37, C6 1.33, H14 1.08
C6: C5 1.33, N7 1.41, H15 1.07
N7: C6 1.41, C8 1.36, H16 1.01
C8: N7 1.36, C9 1.51, O10 1.22
C9: C8 1.51, H17 1.09, H18 1.09, H19 1.08
O10: C8 1.22

Double bonds: C5=C6, C8=O10
Triple bond: C1#C2

SMILES: C#CCO/C=C/NC(C)=O